## Reaction enthalpies from bond strengths (computed, isolated molecules, 298.15 K, bond dissociation enthalpies in kJ/mol, ±2 kJ/mol)

CC(C)CS(=O)(=O)NCCN + [H][H] -> CC(C)CS(N)(=O)=O + CCN: ΔH -54 kJ/mol
  broken: N-C in CC(C)CS(=O)(=O)NCCN 380, H-H in [H][H] 435
  formed: N-H in CC(C)CS(N)(=O)=O 443, C-H in CCN 426

N#Cc1ccnc(CO)n1 + Cl -> N#Cc1ccnc(CCl)n1 + O: ΔH -10 kJ/mol
  broken: C-O in N#Cc1ccnc(CO)n1 355, Cl-H in Cl 431
  formed: C-Cl in N#Cc1ccnc(CCl)n1 300, O-H in O 496

CN(C=O)Cc1ccc(Cl)cc1 + C -> CC + O=CNCc1ccc(Cl)cc1: ΔH -4 kJ/mol
  broken: C-N in CN(C=O)Cc1ccc(Cl)cc1 392, C-H in C 438
  formed: C-C in CC 377, N-H in O=CNCc1ccc(Cl)cc1 457

CC(=O)OC(=O)CCCl + Br -> CC(=O)OC(=O)CBr + CCl: ΔH 37 kJ/mol
  broken: C-C in CC(=O)OC(=O)CCCl 350, Br-H in Br 365
  formed: C-Br in CC(=O)OC(=O)CBr 263, C-H in CCl 415